**Electron affinities of radicals (calculated, gas phase, 298.15 K, from a machine-learned potential, ±0.5 kcal/mol)**

radical: anion, electron affinity (kcal/mol)
[CH2]S(=O)(=O)C=CNCC=C: C=CCNC=CS([CH2-])(=O)=O, 49.1
C=CC[N]C=CS(C)(=O)=O: C=CC[N-]C=CS(C)(=O)=O, 62.8
[C]#Cc1ccc(C(=O)OC)o1: [C-]#Cc1ccc(C(=O)OC)o1, 79.9